## Calculated geometry and vibrations (gas phase, Å, at the energy minimum)

### C=C[C@@H](C[C@H](C=C)[C@H]1CO1)c1ccc(Cl)cc1, C15H17ClO

34
C=C[C@@H](C[C@H](C=C)[C@H]1CO1)c1ccc(Cl)cc1
C 0.542 3.340 -1.017
C 0.824 2.585 0.044
C 0.273 1.216 0.347
C -0.781 0.761 -0.665
C -1.471 -0.545 -0.287
C -2.368 -1.085 -1.369
C -2.685 -0.476 -2.510
C -2.306 -0.388 0.962
C -2.553 -1.512 1.862
O -1.634 -0.475 2.224
C 1.415 0.222 0.442
C 1.595 -0.562 1.580
C 2.642 -1.475 1.663
C 3.511 -1.607 0.591
Cl 4.819 -2.741 0.683
C 3.353 -0.841 -0.557
C 2.308 0.071 -0.621
H -0.150 3.024 -1.785
H 1.004 4.309 -1.142
H 1.535 2.958 0.774
H -0.190 1.264 1.335
H -1.537 1.544 -0.770
H -0.307 0.645 -1.643
H -0.711 -1.302 -0.065
H -2.804 -2.057 -1.160
H -2.289 0.495 -2.775
H -3.354 -0.944 -3.218
H -3.051 0.401 0.921
H -3.459 -1.543 2.453
H -2.092 -2.467 1.642
H 0.899 -0.467 2.402
H 2.784 -2.078 2.548
H 4.043 -0.956 -1.380
H 2.193 0.684 -1.506

Harmonic vibrations (cm^-1): 32, 37, 54, 80, 85, 95, 115, 117, 159, 184, 220, 234, 284, 292, 326, 348, 374, 405, 417, 446, 495, 535, 548, 578, 620, 641, 654, 715, 739, 794, 843, 844, 848, 859, 932, 935, 942, 953, 960, 967, 986, 992, 1007, 1028, 1030, 1036, 1045, 1092, 1109, 1119, 1122, 1156, 1166, 1172, 1189, 1199, 1222, 1231, 1268, 1288, 1294, 1309, 1319, 1331, 1333, 1352, 1372, 1404, 1441, 1446, 1455, 1458, 1498, 1529, 1532, 1620, 1643, 1686, 1691, 3020, 3027, 3048, 3076, 3109, 3119, 3141, 3144, 3157, 3157, 3176, 3192, 3206, 3209, 3210, 3240, 3242
Zero-point energy: 7.647 eV
Entropy at 298.15 K (vibrations below 60 cm^-1 counted as 60): 552.0 J/(mol K)
Rotational constants (GHz): 0.566, 0.244, 0.215

### C=C[C@H](C[C@H](C=C)[C@@H]1CO1)c1ccc(Cl)cc1, C15H17ClO

34
C=C[C@H](C[C@H](C=C)[C@@H]1CO1)c1ccc(Cl)cc1
C 1.672 -1.623 -2.842
C 0.443 -1.309 -2.436
C 0.038 -0.855 -1.057
C -0.786 0.436 -1.162
C -1.365 0.916 0.175
C -2.313 -0.095 0.745
C -2.111 -0.751 1.887
C -2.021 2.259 -0.046
C -3.228 2.694 0.649
O -3.287 2.249 -0.713
C 1.201 -0.719 -0.106
C 1.387 -1.644 0.918
C 2.458 -1.545 1.801
C 3.356 -0.499 1.653
Cl 4.696 -0.361 2.742
C 3.198 0.441 0.642
C 2.123 0.323 -0.230
H 1.850 -1.946 -3.857
H 2.524 -1.572 -2.178
H -0.377 -1.383 -3.144
H -0.626 -1.623 -0.647
H -0.166 1.228 -1.591
H -1.610 0.275 -1.861
H -0.545 1.067 0.883
H -3.205 -0.291 0.158
H -2.821 -1.480 2.251
H -1.227 -0.573 2.487
H -1.350 3.030 -0.413
H -3.412 3.751 0.788
H -3.693 2.027 1.365
H 0.682 -2.458 1.031
H 2.596 -2.266 2.592
H 3.910 1.246 0.541
H 2.012 1.049 -1.024

Harmonic vibrations (cm^-1): 26, 31, 44, 66, 78, 94, 102, 142, 163, 172, 202, 237, 279, 307, 337, 352, 367, 392, 416, 461, 468, 513, 569, 582, 641, 653, 694, 711, 742, 784, 800, 843, 846, 875, 896, 942, 944, 946, 960, 975, 983, 990, 1022, 1031, 1035, 1036, 1063, 1094, 1101, 1111, 1122, 1127, 1162, 1166, 1179, 1198, 1230, 1232, 1266, 1289, 1303, 1312, 1320, 1326, 1335, 1350, 1380, 1390, 1435, 1442, 1452, 1468, 1492, 1531, 1533, 1620, 1646, 1687, 1691, 3020, 3028, 3034, 3074, 3113, 3117, 3136, 3137, 3150, 3153, 3179, 3183, 3210, 3211, 3211, 3231, 3240
Zero-point energy: 7.639 eV
Entropy at 298.15 K (vibrations below 60 cm^-1 counted as 60): 554.6 J/(mol K)
Rotational constants (GHz): 0.624, 0.227, 0.197